**Bonds broken and formed, computed (gas phase, 298.15 K, bond dissociation enthalpies in kJ/mol, ±2 kJ/mol)**

C=C(O)C=CCC#N + BrBr → N#CCBr + C=C(O)C=CBr: ΔH 9.8 kJ/mol
  broken: C-C in C=C(O)C=CCC#N 396.6, Br-Br in BrBr 192.5
  formed: C-Br in N#CCBr 242.7, C-Br in C=C(O)C=CBr 336.6